Calculated interaction energies (isolated molecules, molecules kept rigid in the shapes that they have in contact, zero with the same shapes far apart, ±0.1 kcal/mol)

CC#CCC and Cc1ccccc1, C···C:

distance (Å)	interaction energy (kcal/mol)
3.09	-2.3
3.29	-3.8
3.49	-4.2
3.69	-4.0
3.89	-3.5
4.19	-2.8
4.49	-2.1
4.99	-1.3
5.49	-0.8
6.49	-0.3
7.49	-0.2
9.49	0.0

ClC(Cl)Cl and BrBr, Cl···Br:

distance (Å)	interaction energy (kcal/mol)
2.85	-1.0
3.05	-2.6
3.25	-2.9
3.45	-2.7
3.65	-2.3
3.95	-1.7
4.25	-1.2
4.75	-0.7
5.25	-0.3
6.25	-0.1
7.25	0.0
9.25	0.0

O=C(Br)C1CC1 and C#N, O···H:

distance (Å)	interaction energy (kcal/mol)
1.71	-1.5
1.91	-3.8
2.11	-4.3
2.31	-4.0
2.51	-3.5
2.81	-2.7
3.11	-2.1
3.61	-1.3
4.11	-0.9
5.11	-0.4
6.11	-0.2
8.11	-0.1

CC(=O)O and O=CC=O, H···O:

distance (Å)	interaction energy (kcal/mol)
1.45	-1.8
1.65	-7.4
1.85	-8.5
2.05	-7.9
2.25	-6.8
2.55	-5.0
2.85	-3.6
3.35	-2.1
3.85	-1.3
4.85	-0.5
5.85	-0.3
7.85	-0.1